Effects of one substituent (calculated, gas phase, 298.15 K, from a machine-learned potential, ±1.9 kJ/mol)

Bond dissociation enthalpy

substituent	molecule	product	bond dissociation enthalpy (kJ/mol)
cyano	C[Si](C)(C)CCC#N	C[Si](C)(C)C[CH]C#N + [H]	373
hydroxy	C[Si](C)(C)CCO	C[Si](C)(C)C[CH]O + [H]	391
methylsulfinyl	CS(=O)CC[Si](C)(C)C	CS(=O)[CH]C[Si](C)(C)C + [H]	402
trimethylsilyl	C[Si](C)(C)CC[Si](C)(C)C	C[Si](C)(C)[CH]C[Si](C)(C)C + [H]	393
4-methoxyphenyl	COc1ccc(CC[Si](C)(C)C)cc1	COc1ccc([CH]C[Si](C)(C)C)cc1 + [H]	355

Deprotonation enthalpy

substituent	molecule	product	deprotonation enthalpy (kJ/mol)
chloro	OCC(Br)CCl	[O-]CC(Br)CCl	1502
methyl	CCC(Br)CO	CCC(Br)C[O-]	1526
acetoxy	CC(=O)OCC(Br)CO	CC(=O)OCC(Br)C[O-]	1518
ethyl	CCCC(Br)CO	CCCC(Br)C[O-]	1525
hydroxymethyl	OCCC(Br)CO	[O-]CC(Br)CCO	1454

substituent	molecule	product	deprotonation enthalpy (kJ/mol)
hydroxy	O=C(O)C(CO)c1ccco1	O=C([O-])C(CO)c1ccco1	1379
carboxymethyl	O=C(O)CCC(C(=O)O)c1ccco1	O=C(O)CCC(C(=O)[O-])c1ccco1	1405
methyl	CCC(C(=O)O)c1ccco1	CCC(C(=O)[O-])c1ccco1	1418
nitro	O=C(O)C(C[N+](=O)[O-])c1ccco1	O=C([O-])C(C[N+](=O)[O-])c1ccco1	1377
bromo	O=C(O)C(CBr)c1ccco1	O=C([O-])C(CBr)c1ccco1	1392